Isomers (computed, isolated molecules, 298.15 K)

**C8H11F3S (±0.2 kcal/mol)**

| isomer | ΔH relative to the lowest isomer listed (kcal/mol) |
| --- | --- |
| C=C[C@@H](S)C[C@@H](C=C)C(F)(F)F | 0.5 |
| C=C[C@@H](S)C[C@H](C=C)C(F)(F)F | 0.0 |

**C4H7ClF2O (±0.4 kcal/mol)**

| isomer | ΔH relative to the lowest isomer listed (kcal/mol) |
| --- | --- |
| O[C@@H](Cl)CCC(F)F | 0.0 |
| OC[C@@H](CCl)C(F)F | 6.1 |

**C18H19N3O2S (±0.3 kcal/mol)**

| isomer | ΔH relative to the lowest isomer listed (kcal/mol) |
| --- | --- |
| CS[C@@H]1CC[C@@H](C#Cc2ncnn2C)[C@@H]1C(=O)Oc1ccccc1 | 3.1 |
| CS[C@@H]1CC[C@H](C#Cc2ncnn2C)[C@@H]1C(=O)Oc1ccccc1 | 2.2 |
| CS[C@@H]1CC[C@@H](C#Cc2ncnn2C)[C@H]1C(=O)Oc1ccccc1 | 0.0 |
| CS[C@@H]1CC[C@H](C#Cc2ncnn2C)[C@H]1C(=O)Oc1ccccc1 | 1.8 |

**C8H12OS (±0.2 kcal/mol)**

| isomer | ΔH relative to the lowest isomer listed (kcal/mol) |
| --- | --- |
| C=CC(=C)CO/C=C\SC | 1.1 |
| C=CC(=C)CO/C=C/SC | 0.0 |

**C6H6BrNS (±0.4 kcal/mol)**

| isomer | ΔH relative to the lowest isomer listed (kcal/mol) |
| --- | --- |
| CSc1ccc(Br)cn1 | 2.1 |
| CSc1ncccc1Br | 1.8 |
| CSc1ccnc(Br)c1 | 2.2 |
| Brc1csc(C2CC2)n1 | 20.2 |
| Brc1nc(C2CC2)cs1 | 23.8 |
| CSc1cc(Br)ccn1 | 1.3 |
| CSc1cccc(Br)n1 | 0.0 |
| CSc1ccc(Br)nc1 | 4.3 |

**C9H8N2O4 (±0.7 kcal/mol)**

| isomer | ΔH relative to the lowest isomer listed (kcal/mol) |
| --- | --- |
| N#C[C@@](O)(C[N+](=O)[O-])Oc1ccccc1 | 26.2 |
| CC(=O)c1cccc(C(N)=O)c1[N+](=O)[O-] | 0.0 |

**C10H14N8 (±0.3 kcal/mol)**

| isomer | ΔH relative to the lowest isomer listed (kcal/mol) |
| --- | --- |
| C[C@@H](N[C@H]1Cc2c(NN)ncnc21)n1ccnn1 | 2.9 |
| C[C@@H](N[C@@H]1Cc2c(NN)ncnc21)n1ccnn1 | 0.0 |

**C13H21N2O3P (±0.3 kcal/mol)**

| isomer | ΔH relative to the lowest isomer listed (kcal/mol) |
| --- | --- |
| COC(=O)[C@@H]1C[C@@H]1/C=N\CC(=O)N1CC[C@H]1P(C)C | 3.3 |
| COC(=O)[C@@H]1C[C@@H]1/C=N/CC(=O)N1CC[C@H]1P(C)C | 2.3 |
| COC(=O)[C@@H]1C[C@@H]1/C=N\CC(=O)N1CC[C@@H]1P(C)C | 5.1 |
| COC(=O)[C@@H]1C[C@H]1/C=N/CC(=O)N1CC[C@@H]1P(C)C | 0.0 |